Calculated bond lengths and angles (isolated molecules, atoms numbered as in the SMILES, hydrogens last)

**C[C@@H]1CO[C@@H]2CS[C@@H](NO)C[C@H]2C1**

bond	length (Å)
C1-C2	1.520
C2-C3	1.515
C3-O4	1.423
O4-C5	1.426
C5-C6	1.518
C6-S7	1.802
S7-C8	1.816
C8-N9	1.458
N9-O10	1.440
C8-C11	1.515
C11-C12	1.526
C12-C13	1.536
C13-C2	1.533
C12-C5	1.523

angle	value (degrees)
C1-C2-C3	111.2
C1-C2-C13	112.0
C3-C2-C13	108.7
C2-C3-O4	112.2
C3-O4-C5	115.7
O4-C5-C6	105.1
O4-C5-C12	111.7
C6-C5-C12	112.7
C5-C6-S7	112.1
C6-S7-C8	95.7
S7-C8-N9	105.4
S7-C8-C11	110.9
N9-C8-C11	111.3
C8-N9-O10	106.7

**C[C@@H]1CO[C@@H]2N[C@@H]([N+](=O)[O-])C[C@@H](C)[C@H]2C1**

bond	length (Å)
C1-C2	1.526
C2-C3	1.528
C3-O4	1.424
O4-C5	1.403
C5-N6	1.445
N6-C7	1.420
C7-N8	1.547
N8=O9	1.219
N8-O10	1.220
C7-C11	1.533
C11-C12	1.528
C12-C13	1.523
C12-C14	1.553
C14-C15	1.526
C15-C2	1.538
C14-C5	1.521

angle	value (degrees)
C1-C2-C3	111.0
C1-C2-C15	112.2
C3-C2-C15	110.1
C2-C3-O4	112.3
C3-O4-C5	109.0
O4-C5-N6	108.2
O4-C5-C14	110.8
N6-C5-C14	108.8
C5-N6-C7	112.2
N6-C7-N8	112.6
N6-C7-C11	112.4
N8-C7-C11	106.0
C7-N8-O9	118.6
C7-N8-O10	115.8

**C[C@@H]1CO[C@H]2N[C@@H]([N+](=O)[O-])C[C@H](C)[C@@H]2C1**

bond	length (Å)
C1-C2	1.520
C2-C3	1.522
C3-O4	1.418
O4-C5	1.407
C5-N6	1.446
N6-C7	1.441
C7-N8	1.516
N8=O9	1.217
N8-O10	1.221
C7-C11	1.512
C11-C12	1.533
C12-C13	1.528
C12-C14	1.533
C14-C15	1.523
C15-C2	1.526
C14-C5	1.521

angle	value (degrees)
C1-C2-C3	110.5
C1-C2-C15	112.0
C3-C2-C15	108.8
C2-C3-O4	112.3
C3-O4-C5	111.3
O4-C5-N6	105.8
O4-C5-C14	111.4
N6-C5-C14	110.4
C5-N6-C7	111.7
N6-C7-N8	106.3
N6-C7-C11	111.0
N8-C7-C11	111.5
C7-N8-O9	118.7
C7-N8-O10	115.8